Conformers (calculated, gas phase, atoms numbered as in the SMILES, hydrogens last, ±0.4 kJ/mol)

CN(C)[C@@H]1CO[C@H]2CCCC[C@@H]21

conformer,shape,relative energy (kJ/mol)
1,C1-N2-C4-C5 -156°; O6 on C7 equatorial; C4 on C12 equatorial,0.00
2,C1-N2-C4-C5 54°; O6 on C7 equatorial; C4 on C12 equatorial,0.27
3,C1-N2-C4-C5 -166°; O6 on C7 equatorial; C4 on C12 equatorial,1.39
4,C1-N2-C4-C5 -169°,18.54
5,C1-N2-C4-C5 55°,21.59

O=S(=O)(COB(O)c1nnns1)NC1(CCO)CCC1

conformer,shape,relative energy (kJ/mol)
1,O1-S2-C4-O5 -50°; S2-C4-O5-B6 86°; C4-O5-B6-O7 -164°; O5-B6-O7-H23 7°; O5-B6-C8-N9 18°; hydrogen bond O7-H···O17 1.79 Å,0.00
2,O1-S2-C4-O5 -41°; S2-C4-O5-B6 92°; C4-O5-B6-O7 10°; O5-B6-O7-H23 179°; O5-B6-C8-N9 -175°; hydrogen bond N13-H···O17 2.13 Å,12.59
3,O1-S2-C4-O5 -166°; S2-C4-O5-B6 -80°; C4-O5-B6-O7 12°; O5-B6-O7-H23 20°; O5-B6-C8-N9 -12°; hydrogen bond O7-H···O3 1.92 Å; hydrogen bond O17-H···O5 2.27 Å,24.75
4,O1-S2-C4-O5 -67°; S2-C4-O5-B6 -99°; C4-O5-B6-O7 -10°; O5-B6-O7-H23 -180°; O5-B6-C8-N9 176°,30.30
5,O1-S2-C4-O5 163°; S2-C4-O5-B6 -167°; C4-O5-B6-O7 171°; O5-B6-O7-H23 177°; O5-B6-C8-N9 -175°,35.53

COC(=O)C/N=C/CC(N)=O

conformer,shape,relative energy (kJ/mol)
1,C1-O2-C3-O4 -1°; O2-C3-C5-N6 160°; C3-C5-N6-C7 99°; N6-C7-C8-C9 99°; C7-C8-C9-N10 -27°; hydrogen bond N10-H···O4 2.14 Å,0.00
2,C1-O2-C3-O4 -1°; O2-C3-C5-N6 153°; C3-C5-N6-C7 97°; N6-C7-C8-C9 -130°; C7-C8-C9-N10 141°,16.06
3,C1-O2-C3-O4 1°; O2-C3-C5-N6 -147°; C3-C5-N6-C7 -100°; N6-C7-C8-C9 126°; C7-C8-C9-N10 -131°,16.18

Nc1cccc(/N=N/c2ccc3ccccc3c2)c1

conformer,shape,relative energy (kJ/mol)
1,H20-N1-C2-C3 28°; C5-C6-N7-N8 180°; N7-N8-C9-C10 0°,0.00
2,H20-N1-C2-C3 -158°; C5-C6-N7-N8 178°; N7-N8-C9-C10 176°,4.74

CN(C)[C@@H]1CCC[C@@H]2S[C@@H]21

conformer,shape,relative energy (kJ/mol)
1,C1-N2-C4-C5 66°,0.00
2,C1-N2-C4-C5 -66°,3.52
3,C1-N2-C4-C5 -177°,6.04
4,C1-N2-C4-C5 180°,9.33
5,C1-N2-C4-C5 -77°,9.49

CN(C)[C@@H]1CCC[C@H]2S[C@@H]12

conformer,shape,relative energy (kJ/mol)
1,C1-N2-C4-C5 -46°,0.00
2,C1-N2-C4-C5 -164°,8.79
3,C1-N2-C4-C5 -177°,10.86
4,C1-N2-C4-C5 -70°,12.79
5,C1-N2-C4-C5 -173°,15.29